**Interaction energies (calculated, gas phase, molecules kept rigid in the shapes that they have in contact, zero with the same shapes far apart, ±0.4 kJ/mol)**

**O=c1cc[nH]c(=O)[nH]1 (uracil) and Oc1ccccn1 (2-hydroxypyridine), H···N**

distance (Å),interaction energy (kJ/mol)
1.38,-15.9
1.58,-62.6
1.78,-72.5
1.98,-67.4
2.18,-57.3
2.48,-41.7
2.78,-29.2
3.28,-15.8
3.78,-8.8
4.78,-3.0
5.78,-1.1
7.78,-0.2

**CC(=O)O (acetic acid) and BrBr (bromine), O···Br**

distance (Å),interaction energy (kJ/mol)
2.28,-7.6
2.48,-21.1
2.68,-24.0
2.88,-22.4
3.08,-19.1
3.38,-13.9
3.68,-9.6
4.18,-5.0
4.68,-2.7
5.68,-0.7
6.68,-0.1
8.68,0.0

**C=C=CSC and C (methane), S···C**

distance (Å),interaction energy (kJ/mol)
3.66,-3.8
3.86,-6.8
4.06,-7.4
4.26,-7.0
4.46,-6.2
4.76,-4.8
5.06,-3.6
5.56,-2.1
6.06,-1.3
7.06,-0.5
8.06,-0.2
10.06,-0.1

**C (methane) and C#N (hydrogen cyanide), C···C**

distance (Å),interaction energy (kJ/mol)
3.24,-0.7
3.44,-3.2
3.64,-3.8
3.84,-3.5
4.04,-3.0
4.34,-2.2
4.64,-1.6
5.14,-0.9
5.64,-0.5
6.64,-0.2
7.64,-0.1
9.64,0.0

**CSC1CCC1 and ClC(Cl)Cl (chloroform), S···H**

distance (Å),interaction energy (kJ/mol)
2.22,-10.9
2.42,-22.0
2.62,-24.6
2.82,-23.2
3.02,-20.3
3.32,-15.6
3.62,-11.6
4.12,-7.0
4.62,-4.3
5.62,-1.8
6.62,-0.9
8.62,-0.3

**NC=O (formamide) and CC(N)=O (acetamide), H···O**

distance (Å),interaction energy (kJ/mol)
1.42,-22.6
1.62,-60.0
1.82,-68.0
2.02,-63.8
2.22,-55.5
2.52,-42.4
2.82,-31.7
3.32,-19.7
3.82,-12.8
4.82,-6.2
5.82,-3.5
7.82,-1.5